## Bonds broken and formed, calculated (gas phase, 298.15 K, bond dissociation enthalpies in kJ/mol, ±2 kJ/mol)

O=C1OC([N+](=O)[O-])CC1Cl + N → NCl + O=C1CCC([N+](=O)[O-])O1: ΔH 102.3 kJ/mol
  broken: Cl-C in O=C1OC([N+](=O)[O-])CC1Cl 312.7, N-H in N 448.6
  formed: Cl-N in NCl 256.4, C-H in O=C1CCC([N+](=O)[O-])O1 402.6